Bonds broken and formed (calculated, gas phase, 298.15 K, bond dissociation enthalpies in kcal/mol, from a machine-learned potential, ±0.5 kcal/mol)

CC(=O)CCN(C)N=O + O -> CN(CO)N=O + CC(C)=O: ΔH 10.2 kcal/mol
  broken: C-C in CC(=O)CCN(C)N=O 75.1, O-H in O 118.6
  formed: C-O in CN(CO)N=O 87.1, C-H in CC(C)=O 96.4

CCN(C)N=O + ClCl -> Cl + CN(CCCl)N=O: ΔH -27.9 kcal/mol
  broken: H-C in CCN(C)N=O 102.1, Cl-Cl in ClCl 57.8
  formed: H-Cl in Cl 103.0, C-Cl in CN(CCCl)N=O 84.8

CN(CC1CC1)N=O + CCl -> C + CN(CC1(Cl)CC1)N=O: ΔH -5.6 kcal/mol
  broken: H-C in CN(CC1CC1)N=O 107.0, C-Cl in CCl 83.6
  formed: H-C in C 104.7, C-Cl in CN(CC1(Cl)CC1)N=O 91.5

CN(CCC#N)N=O + ClCl -> N#CCCl + CN(CCl)N=O: ΔH -14.2 kcal/mol
  broken: C-C in CN(CCC#N)N=O 72.3, Cl-Cl in ClCl 57.8
  formed: C-Cl in N#CCCl 71.1, C-Cl in CN(CCl)N=O 73.2